**Geometry and vibrations of O=C(Cc1cccs1)OCc1cccs1, C11H10O2S2, computed (isolated molecules, Å, at the energy minimum)**

Vibrational wavenumbers, cm⁻¹: 16, 19, 34, 51, 79, 99, 180, 210, 245, 269, 344, 352, 443, 490, 512, 544, 571, 578, 614, 656, 698, 708, 711, 721, 757, 764, 804, 838, 850, 869, 875, 875, 913, 926, 955, 1004, 1014, 1062, 1068, 1097, 1099, 1130, 1200, 1206, 1256, 1263, 1293, 1316, 1331, 1397, 1399, 1401, 1472, 1476, 1480, 1494, 1577, 1578, 1797, 3076, 3096, 3143, 3157, 3210, 3218, 3225, 3230, 3254, 3254
Zero-point energy: 490 kJ/mol
Entropy at 298.15 K (vibrations below 60 cm^-1 counted as 60): 495.8 J/(mol K)
Rotational constants (GHz): 0.697, 0.418, 0.326

25
O=C(Cc1cccs1)OCc1cccs1 C11H10O2S2
C 0.1458 -1.2441 -3.1517
H -1.4288 1.3167 2.9856
S -0.0429 2.9622 1.0651
S -1.2936 0.2270 -1.6390
H 1.9964 0.0783 1.7208
H 0.7708 -1.5770 -3.9655
C 1.4912 3.0695 0.3214
H -0.2281 0.0316 3.2615
H -2.6881 -1.7552 0.1870
H -0.1995 0.8519 -3.7236
H 1.7521 3.9365 -0.2611
H -1.4506 -3.0314 0.1406
O 0.0811 -1.7845 1.8083
C 1.5861 1.0259 1.4070
C -0.3453 0.0251 -3.0495
C -0.6998 0.6644 2.5145
C -0.2600 -2.0675 -2.0659
C -1.0540 -1.4110 -1.1671
C 2.2579 1.9691 0.5856
H 3.2609 1.8407 0.2101
O -1.4766 -0.1641 1.6181
C 0.3241 1.4305 1.7522
C -0.9020 -1.3335 1.2813
H 0.0240 -3.1023 -1.9457
C -1.6212 -1.9584 0.1100